Calculated proton affinities (isolated molecules, 298.15 K, machine-learned potential, ±2 kJ/mol)

**C=CCCSCc1ccc(C)cc1**

ion formed,atom,proton affinity (kJ/mol)
C=CCC[SH+]Cc1ccc(C)cc1,S,882

**C=CCSCC**

ion formed,atom,proton affinity (kJ/mol)
C=CC[SH+]CC,S,851

**C=CCSCC(=O)OC**

ion formed,atom,proton affinity (kJ/mol)
C=CCSCC(=[OH+])OC,O,858
C=CC[SH+]CC(=O)OC,S,847
C=CCSCC(=O)[OH+]C,O,774

**C=CCSCC(C)(C)C**

ion formed,atom,proton affinity (kJ/mol)
C=CC[SH+]CC(C)(C)C,S,862